Relaxed molecules, calculated positions (Å). Atoms in no particular order

16
C5H7NO3
C -2.574 -0.830 -0.739
O 2.546 -0.006 -0.482
H -3.500 -1.059 -0.224
C 0.617 -0.251 0.993
O -0.085 -0.250 -1.307
N 1.103 3.047 0.081
C -0.370 -0.372 -0.137
O -1.594 -0.658 0.298
H -2.283 -1.646 -1.394
C 1.443 1.963 0.296
H 1.907 -0.111 -1.199
H -2.667 0.084 -1.317
C 1.843 0.565 0.586
H 2.534 0.600 1.428
H 0.948 -1.256 1.256
H 0.127 0.181 1.864

Bonds of each atom but hydrogen, with their lengths:
C1: H3 1.084, O8 1.437, H9 1.086, H12 1.085
O2: H11 0.966, C13 1.400
C4: C7 1.505, C13 1.528, H15 1.090, H16 1.089
O5: C7 1.210
N6: C10 1.156
C7: C4 1.505, O5 1.210, O8 1.330
O8: C1 1.437, C7 1.330
C10: N6 1.156, C13 1.483
C13: O2 1.400, C4 1.528, C10 1.483, H14 1.090

Double bond: O5=C7
Triple bond: N6#C10

C13 [C@@H]: H14, O2, C10 clockwise seen from C4

SMILES: COC(=O)C[C@@H](O)C#N

Atoms in the order of the SMILES: C1, O8, C7, O5, C4, C13, O2, C10, N6

25
C10H11NO3
H -2.805 -3.921 -1.651
H 0.272 3.662 -0.065
C 0.664 0.279 0.102
C -0.807 -1.153 -1.327
N 1.934 3.854 1.993
O -2.300 -3.233 0.167
H 1.929 -0.713 1.523
C 0.242 -0.985 -0.511
H -3.305 -2.254 -1.361
C 0.614 2.696 0.272
H 0.843 -1.853 -0.259
H -0.432 -3.213 -1.740
O 1.486 4.908 1.565
O 2.719 3.757 2.924
H -1.926 -2.443 0.562
C -1.223 -2.476 -1.886
H -0.462 1.584 -1.191
C 0.205 1.526 -0.343
C -2.496 -2.977 -1.210
H -1.411 -2.386 -2.958
C 1.494 2.616 1.342
C 1.561 0.242 1.175
C 1.980 1.405 1.805
H 2.668 1.386 2.635
H -1.443 -0.307 -1.567

Bonds of each atom but hydrogen, with their lengths:
C3: C8 1.467, C18 1.401, C22 1.399
C4: C8 1.340, C16 1.495, H25 1.085
N5: O13 1.223, O14 1.222, C21 1.466
O6: H15 0.959, C19 1.414
C8: C3 1.467, C4 1.340, H11 1.085
C10: H2 1.079, C18 1.384, C21 1.388
O13: N5 1.223
O14: N5 1.222
C16: C4 1.495, H12 1.091, C19 1.526, H20 1.092
C18: C3 1.401, C10 1.384, H17 1.080
C19: H1 1.087, O6 1.414, H9 1.095, C16 1.526
C21: N5 1.466, C10 1.388, C23 1.385
C22: C3 1.399, H7 1.081, C23 1.387
C23: C21 1.385, C22 1.387, H24 1.078

Double bonds: C4=C8, N5=O13
Aromatic bonds: C3:C18, C3:C22, C10:C18, C10:C21, C21:C23, C22:C23

C8=C4 E: C3 and C16 on opposite sides

SMILES: O=[N+]([O-])c1ccc(/C=C/CCO)cc1

Atoms in the order of the SMILES: O13, N5, O14, C21, C23, C22, C3, C8, C4, C16, C19, O6, C18, C10

27
C10H13F3O
F -2.180 3.575 -2.151
H -0.825 -3.609 -1.076
F -2.838 3.976 -0.139
H -1.515 1.142 -1.238
C 3.030 -0.550 1.781
H 4.051 -0.200 1.766
H 1.011 -2.604 -2.492
C -1.706 1.947 -0.544
C 2.281 -0.570 0.680
H 1.382 -3.059 -0.072
H -1.362 2.813 1.327
C 0.868 -1.074 0.643
H 2.675 -0.222 -0.268
C 0.508 -1.968 -1.780
C -0.589 -2.565 -0.938
H 0.383 -0.939 -2.082
H -1.422 -1.925 -0.695
O -0.023 -0.051 0.215
C 0.735 -2.229 -0.320
H 2.635 -0.895 2.728
C -0.202 0.960 1.174
C -2.639 3.000 -1.030
H 0.753 1.437 1.425
F -3.841 2.486 -1.328
H -0.601 0.536 2.106
H 0.577 -1.402 1.649
C -1.145 1.991 0.658

Bonds of each atom but hydrogen, with their lengths:
F1: C22 1.341
F3: C22 1.336
C5: H6 1.079, C9 1.332, H20 1.083
C8: H4 1.080, C22 1.488, C27 1.327
C9: C5 1.332, C12 1.501, H13 1.084
C12: C9 1.501, O18 1.423, C19 1.510, H26 1.097
C14: H7 1.079, C15 1.506, H16 1.080, C19 1.500
C15: H2 1.079, C14 1.506, H17 1.078, C19 1.499
O18: C12 1.423, C21 1.405
C19: H10 1.081, C12 1.510, C14 1.500, C15 1.499
C21: O18 1.405, H23 1.097, H25 1.099, C27 1.489
C22: F1 1.341, F3 1.336, C8 1.488, F24 1.341
F24: C22 1.341
C27: C8 1.327, H11 1.082, C21 1.489

Double bonds: C5=C9, C8=C27

C12 [C@@H]: H26, O18, C19 clockwise seen from C9
C27=C8 E: C21 and C22 on opposite sides

SMILES: C=C[C@@H](OC/C=C/C(F)(F)F)C1CC1

Atoms in the order of the SMILES: C5, C9, C12, O18, C21, C27, C8, C22, F1, F24, F3, C19, C14, C15

20
C8H10O2
H -1.502 4.277 -0.305
H -0.375 0.851 -0.550
C 0.388 0.243 -0.077
C 0.110 3.018 0.671
H 1.953 0.154 1.296
H -2.875 -2.263 -0.992
O -0.963 -3.179 -0.829
C 1.150 2.207 1.298
C 1.193 0.774 0.838
C 0.448 -1.186 -0.512
C -0.750 3.680 0.149
H -1.644 -1.763 -2.261
H 1.012 2.230 2.381
H 2.122 2.671 1.111
H -1.167 -1.861 0.822
C -1.836 -2.129 -1.260
O 1.513 -1.845 0.148
H 0.601 -1.225 -1.598
C -0.847 -1.890 -0.214
H 1.471 -2.768 -0.114

Bonds of each atom but hydrogen, with their lengths:
C3: H2 1.084, C9 1.329, C10 1.495
C4: C8 1.460, C11 1.204
O7: C16 1.432, C19 1.433
C8: C4 1.460, C9 1.506, H13 1.092, H14 1.093
C9: C3 1.329, H5 1.082, C8 1.506
C10: C3 1.495, O17 1.416, H18 1.097, C19 1.504
C11: H1 1.062, C4 1.204
C16: H6 1.081, O7 1.432, H12 1.083, C19 1.459
O17: C10 1.416, H20 0.960
C19: O7 1.433, C10 1.504, H15 1.085, C16 1.459

Double bond: C3=C9
Triple bond: C4#C11

C10 [C@@H]: H18, O17, C19 clockwise seen from C3
C9=C3 E: C8 and C10 on opposite sides

SMILES: C#CC/C=C/[C@@H](O)[C@H]1CO1

Atoms in the order of the SMILES: C11, C4, C8, C9, C3, C10, O17, C19, C16, O7

25
C8H14O2S
H -3.274 1.354 -1.399
H 1.781 -1.484 2.404
H -0.657 -3.011 2.573
H 1.430 -2.506 1.024
H -2.299 1.035 0.065
H 0.250 2.811 -1.438
H 1.754 0.522 0.823
H 2.294 1.479 -1.545
S 1.435 -0.727 -1.199
H -2.352 2.657 -0.597
O -1.248 0.661 -2.752
C -2.361 1.600 -0.866
C 2.013 -0.486 0.505
C 0.176 1.749 -1.178
H 1.243 0.921 -2.848
H -1.134 -2.898 0.887
O -0.548 -0.025 1.603
C -0.148 -1.169 1.606
C -1.067 -2.336 1.821
H 3.094 -0.603 0.549
H 0.165 1.693 -0.089
H -2.055 -1.995 2.116
C 1.322 -1.490 1.410
C 1.347 0.987 -1.767
C -1.161 1.266 -1.707

Bonds of each atom but hydrogen, with their lengths:
S9: C13 1.815, C24 1.808
O11: C25 1.211
C12: H1 1.085, H5 1.091, H10 1.091, C25 1.503
C13: H7 1.088, S9 1.815, H20 1.088, C23 1.518
C14: H6 1.096, H21 1.090, C24 1.516, C25 1.517
O17: C18 1.212
C18: O17 1.212, C19 1.501, C23 1.517
C19: H3 1.091, H16 1.092, C18 1.501, H22 1.086
C23: H2 1.095, H4 1.092, C13 1.518, C18 1.517
C24: H8 1.090, S9 1.808, C14 1.516, H15 1.088
C25: O11 1.211, C12 1.503, C14 1.517

Double bonds: O11=C25, O17=C18

SMILES: CC(=O)CCSCCC(C)=O

Atoms in the order of the SMILES: C12, C25, O11, C14, C24, S9, C13, C23, C18, C19, O17

22
C7H12ClNS
H -0.702 -0.861 -3.304
H -1.275 1.120 4.311
C 1.497 -0.099 -1.972
H -0.757 -1.029 0.276
Cl -2.363 -1.346 -1.718
H 1.386 1.889 -2.657
C -0.671 -1.192 -2.271
C 0.438 0.182 2.196
C 0.763 0.115 0.895
C 1.981 0.990 -2.565
H -2.256 1.198 2.826
H 1.042 0.775 2.869
S -0.865 -0.772 2.878
C 0.104 -0.200 -1.421
H -0.224 -2.181 -2.206
N 0.138 -0.680 -0.049
H -2.690 0.069 4.127
H -0.386 0.778 -1.504
C -1.866 0.545 3.601
H 2.107 -0.990 -1.868
H 2.982 1.011 -2.971
H 1.615 0.675 0.529

Bonds of each atom but hydrogen, with their lengths:
C3: C10 1.331, C14 1.501, H20 1.085
Cl5: C7 1.787
C7: H1 1.085, Cl5 1.787, C14 1.519, H15 1.087
C8: C9 1.343, H12 1.081, S13 1.753
C9: C8 1.343, N16 1.383, H22 1.083
C10: C3 1.331, H6 1.082, H21 1.080
S13: C8 1.753, C19 1.805
C14: C3 1.501, C7 1.519, N16 1.454, H18 1.097
N16: H4 1.014, C9 1.383, C14 1.454
C19: H2 1.088, H11 1.086, S13 1.805, H17 1.087

Double bonds: C3=C10, C8=C9

C14 [C@@H]: H18, C7, N16 clockwise seen from C3
C9=C8 Z: N16 and S13 on the same side

SMILES: C=C[C@@H](CCl)N/C=C\SC

Atoms in the order of the SMILES: C10, C3, C14, C7, Cl5, N16, C9, C8, S13, C19